Calculated positions (bohr), a relaxed molecule. Atoms in the order of the SMILES, hydrogens last

Cc1ccc(CC(=O)OCCO)cc1

C1: at (3.160, 6.002, 3.717)
C2: at (1.527, 4.560, 1.896)
C3: at (-1.035, 4.179, 2.388)
C4: at (-2.540, 2.797, 0.741)
C5: at (-1.520, 1.759, -1.455)
C6: at (-3.141, 0.163, -3.174)
C7: at (-3.408, -2.464, -2.090)
O8: at (-5.325, -3.380, -1.285)
O9: at (-1.157, -3.643, -2.070)
C10: at (-1.058, -6.020, -0.759)
C11: at (1.705, -6.491, -0.256)
O12: at (2.750, -4.608, 1.319)
C13: at (1.033, 2.140, -1.960)
C14: at (2.533, 3.527, -0.307)
H15: at (3.848, 4.766, 5.216)
H16: at (2.109, 7.532, 4.603)
H17: at (4.797, 6.806, 2.768)
H18: at (-1.862, 4.977, 4.082)
H19: at (-4.521, 2.516, 1.162)
H20: at (-2.273, 0.021, -5.035)
H21: at (-5.030, 0.947, -3.366)
H22: at (-1.889, -7.492, -1.937)
H23: at (-2.125, -5.866, 0.991)
H24: at (2.726, -6.611, -2.050)
H25: at (1.920, -8.283, 0.731)
H26: at (2.412, -3.000, 0.541)
H27: at (1.854, 1.352, -3.661)
H28: at (4.511, 3.814, -0.740)